Reaction energies, calculated (gas phase, 298.15 K, machine-learned potential, ±0.5 kcal/mol)

reaction,type,reaction enthalpy (kcal/mol),Gibbs energy of reaction (kcal/mol),log10 K
NC1COC(Cl)C1 -> NC1C=COC1 + Cl (hydrogen chloride),loss of hydrogen chloride,15.6,4.5,-3.3
NC1COC(Cl)C1 + ClCl (chlorine) -> NC1COC(Cl)C1Cl + Cl (hydrogen chloride),chlorination of a saturated carbon,-28.4,-27.9,20.4